Acidities, calculated (gas phase, 298.15 K, ±0.5 kcal/mol):

**C=CC(Br)SC=CB(O)O**

| ion formed | atom | deprotonation enthalpy (kcal/mol) |
| --- | --- | --- |
| C=CC(Br)SC=CB([O-])O | O | 350.4 |

**C=CC(C=O)SC=CC(C)(C)C**

| ion formed | atom | deprotonation enthalpy (kcal/mol) |
| --- | --- | --- |
| C=C[C-](C=O)SC=CC(C)(C)C | C | 339.4 |